Conformers (calculated, isolated molecules, atoms numbered as in the SMILES, hydrogens last, ±0.1 kcal/mol)

**COc1ccc(/C=C/C=N/SC)cc1**

conformer  shape                                                                      ΔE (kcal/mol)
1          C1-O2-C3-C4 0°; C5-C6-C7-C8 178°; C7-C8-C9-N10 180°; C9-N10-S11-C12 -180°  0.00
2          C1-O2-C3-C4 0°; C5-C6-C7-C8 5°; C7-C8-C9-N10 -180°; C9-N10-S11-C12 179°    0.19

**COc1ccc(/C=C/C=N\SC)cc1**

conformer  shape                                                                        ΔE (kcal/mol)
1          C1-O2-C3-C4 -179°; C5-C6-C7-C8 1°; C7-C8-C9-N10 -179°; C9-N10-S11-C12 179°   0.00
2          C1-O2-C3-C4 -179°; C5-C6-C7-C8 179°; C7-C8-C9-N10 179°; C9-N10-S11-C12 179°  0.17
3          C1-O2-C3-C4 -179°; C5-C6-C7-C8 -174°; C7-C8-C9-N10 2°; C9-N10-S11-C12 179°   2.88

**COc1ccc(/C=C\C=N/SC)cc1**

conformer  shape                                                                        ΔE (kcal/mol)
1          C1-O2-C3-C4 -180°; C5-C6-C7-C8 148°; C7-C8-C9-N10 167°; C9-N10-S11-C12 176°  0.00
2          C1-O2-C3-C4 179°; C5-C6-C7-C8 34°; C7-C8-C9-N10 -168°; C9-N10-S11-C12 -176°  0.11